**Enthalpies of isomers of C10H14F3N (computed, gas phase, 298.15 K, ±0.2 kcal/mol)**

{"isomer": "N#C[C@H]1CCCCCC[C@H]1C(F)(F)F", "delta_h_relative_to_the_lowest_isomer_listed_kcal_per_mol": 0.4}
{"isomer": "N#C[C@H]1CCCCCC[C@@H]1C(F)(F)F", "delta_h_relative_to_the_lowest_isomer_listed_kcal_per_mol": 0.0}